# Calculated isomers of C9H16BrClN4O2Si (gas phase, 298.15 K, machine-learned potential, ±1.2 kJ/mol)

| isomer | ΔH relative to the lowest isomer listed (kJ/mol) |
| --- | --- |
| C[Si@@](CNO)(c1[nH]cnc1Br)[C@H](Cl)C(=O)CCN | 0.0 |
| C[Si@@](CNO)(c1[nH]cnc1Br)[C@@H](Cl)C(=O)CCN | 13.2 |